**Geometry, calculated (gas phase, Å, at the energy minimum)**

**NC/C=C\CBr, C4H8BrN**

Rotational constants (GHz): 4.869, 0.898, 0.815

14
NC/C=C\CBr
C 0.57 -0.99 0.60
C -1.55 0.66 -0.98
N 1.42 -0.56 1.71
H 0.87 -2.00 0.32
H 1.86 0.01 -0.85
H -1.89 -0.09 -0.28
H 0.25 1.29 -2.03
H -2.13 0.60 -1.89
H 1.32 -1.20 2.49
Br -2.08 2.38 -0.18
C 0.82 -0.08 -0.56
H -0.49 -1.02 0.85
H 1.12 0.35 2.04
C -0.09 0.65 -1.23

**CC(=O)/C=C(/O)[C@H]1CO1, C6H8O3**

Rotational constants (GHz): 3.394, 1.032, 0.835

17
CC(=O)/C=C(/O)[C@H]1CO1
H -1.39 -0.40 -1.19
O 1.88 -0.59 -1.29
C -0.49 -0.05 1.49
H 0.43 0.22 3.40
H 1.62 -0.63 1.24
H -0.23 -1.38 3.14
H -1.28 1.54 -2.78
C 0.74 -0.34 -0.63
C -0.41 -0.32 2.97
C -0.42 -0.05 -1.51
C -0.36 1.09 -2.43
O -1.51 0.41 0.98
H 1.64 -0.63 -2.23
H -1.33 -0.01 3.45
H 0.51 1.73 -2.41
C 0.71 -0.36 0.71
O -0.12 -0.24 -2.91

**CC(=O)Oc1ncccc1CO, C8H9NO3**

Rotational constants (GHz): 1.466, 0.821, 0.589

21
CC(=O)Oc1ncccc1CO
H -3.46 -2.13 0.56
O 0.62 1.51 -1.32
H -0.45 0.95 2.64
C 1.50 0.72 -1.10
C 2.94 0.90 -1.47
N -0.44 -1.84 -0.88
C 0.00 -0.82 -0.16
H 0.92 1.05 1.54
H 3.09 1.88 -1.90
C -0.70 -0.18 0.85
C -0.17 1.02 1.59
O -0.75 2.22 1.12
C -1.66 -2.29 -0.61
H 3.22 0.13 -2.18
C -1.97 -0.67 1.11
H 3.56 0.77 -0.59
C -2.47 -1.74 0.38
H -2.01 -3.12 -1.21
H -2.57 -0.20 1.88
H -0.53 2.28 0.18
O 1.32 -0.46 -0.46

**C=C[C@H](Nc1ccccc1)C(=O)O, C10H11NO2**

Rotational constants (GHz): 1.634, 0.455, 0.401

24
C=C[C@H](Nc1ccccc1)C(=O)O
H -1.08 0.99 -1.10
O -1.56 0.40 -3.58
H 2.88 1.00 -2.22
H 0.16 0.46 4.62
H -0.49 -2.43 1.52
H -2.07 -0.10 -4.23
C -0.27 -1.41 1.83
C 0.28 1.19 2.61
H -0.61 -1.67 -0.68
C 2.03 0.50 -1.77
C -0.44 0.20 -1.50
C -0.09 -0.43 0.85
C 0.20 0.88 1.25
C 0.79 0.85 -2.10
H 0.38 1.65 0.52
C -1.25 -0.47 -2.60
H -0.33 -1.87 3.91
C 0.09 0.21 3.57
C -0.18 -1.10 3.17
O -1.59 -1.62 -2.60
H 2.22 -0.28 -1.05
H 0.60 1.64 -2.81
N -0.15 -0.79 -0.50
H 0.49 2.20 2.90

**NC[C@H]1CC[C@H](C2CC2)C[C@H]1C(N)=O, C11H20N2O**

Rotational constants (GHz): 1.058, 0.448, 0.359

34
NC[C@H]1CC[C@H](C2CC2)C[C@H]1C(N)=O
C -0.87 2.88 0.57
H 1.99 -0.03 -1.74
H -1.85 2.86 1.05
H 2.42 -3.58 -2.19
H -0.12 2.95 1.36
H -1.05 0.09 3.99
C 0.96 0.08 -1.42
N -0.68 4.02 -0.33
H -1.45 4.07 -0.98
H -1.16 -1.80 0.56
H 0.57 -4.60 -0.81
H -1.32 1.58 -1.07
C 0.57 -1.11 -0.54
H 1.22 -1.11 0.34
C -0.53 0.33 2.04
H 1.02 2.24 -1.32
C -0.66 1.56 -0.18
H -1.53 -0.99 -0.96
C -1.15 0.37 0.65
O 0.67 0.38 2.25
H 2.90 -2.55 -0.76
H 0.34 0.07 -2.32
C -0.88 -0.96 -0.08
C 2.11 -3.06 -1.29
H -2.40 0.10 2.90
H 0.15 -2.54 -2.16
H 1.44 1.43 0.18
H -2.23 0.47 0.78
N -1.42 0.21 3.06
H 1.07 -3.56 0.61
C 0.75 -2.42 -1.26
C 0.77 1.40 -0.68
H -0.68 4.88 0.19
C 1.01 -3.67 -0.47

**NC[C@H]1CC[C@H](C2CC2)C[C@@H]1C(N)=O, C11H20N2O**

Rotational constants (GHz): 1.115, 0.416, 0.342

34
NC[C@H]1CC[C@H](C2CC2)C[C@@H]1C(N)=O
O -3.13 -0.35 1.74
H 0.52 -0.65 2.04
C -0.25 1.05 0.03
H -0.02 -3.07 2.17
C -0.04 -1.15 1.25
H 0.94 3.60 -2.81
H 1.65 -2.31 0.61
C 1.68 -0.45 -0.48
H 1.72 0.71 -3.61
C -2.08 0.26 1.64
H 2.07 2.30 -0.99
H -0.94 1.79 -0.37
H -0.21 2.21 -3.08
H 0.12 0.10 -1.84
H -2.50 1.59 3.12
H 2.31 0.04 0.26
C 0.94 -1.61 0.17
C 1.94 1.63 -3.09
C -0.77 -2.34 1.89
N -1.70 -2.96 0.95
C 0.71 0.58 -1.05
N -1.79 1.29 2.48
C -1.02 -0.13 0.64
H -1.92 -3.90 1.25
C 1.44 1.74 -1.68
H -1.56 -0.63 -0.16
H -2.56 -2.44 0.95
H -1.00 1.89 2.31
C 0.78 2.53 -2.77
H 0.37 -2.17 -0.58
H 2.34 -0.81 -1.27
H -1.26 -2.00 2.81
H 2.88 2.08 -3.34
H 0.34 1.56 0.81